# Computed conformers (gas phase, atoms numbered as in the SMILES, hydrogens last, from a machine-learned potential, ±0.4 kJ/mol)

## C=CCCN(C=O)CCC(C)=O

conformer,shape,ΔE (kJ/mol)
1,C1-C2-C3-C4 -116°; C2-C3-C4-N5 -178°; C3-C4-N5-C6 98°; C4-N5-C6-O7 -174°; C4-N5-C8-C9 -117°,0.0
2,C1-C2-C3-C4 116°; C2-C3-C4-N5 62°; C3-C4-N5-C6 -118°; C4-N5-C6-O7 -168°; C4-N5-C8-C9 -131°,3.7
3,C1-C2-C3-C4 -116°; C2-C3-C4-N5 66°; C3-C4-N5-C6 70°; C4-N5-C6-O7 -4°; C4-N5-C8-C9 78°,4.0
4,C1-C2-C3-C4 115°; C2-C3-C4-N5 176°; C3-C4-N5-C6 -78°; C4-N5-C6-O7 1°; C4-N5-C8-C9 -69°,4.8
5,C1-C2-C3-C4 -117°; C2-C3-C4-N5 -61°; C3-C4-N5-C6 108°; C4-N5-C6-O7 179°; C4-N5-C8-C9 -103°,5.6

## N#C[C@](O)(CC1CC1)[N+](=O)[O-]

conformer,shape,ΔE (kJ/mol)
1,C2-C3-O4-H12 88°; C2-C3-C5-C6 -178°; C3-C5-C6-C7 158°; C2-C3-N9-O10 -111°; hydrogen bond O4-H···O10 2.02 Å,0.0
2,C2-C3-O4-H12 76°; C2-C3-C5-C6 65°; C3-C5-C6-C7 -87°; C2-C3-N9-O10 -101°,1.5
3,C2-C3-O4-H12 83°; C2-C3-C5-C6 -170°; C3-C5-C6-C7 -82°; C2-C3-N9-O10 -105°; hydrogen bond O4-H···O10 2.04 Å,4.0
4,C2-C3-O4-H12 76°; C2-C3-C5-C6 60°; C3-C5-C6-C7 153°; C2-C3-N9-O10 -100°,4.7
5,C2-C3-O4-H12 169°; C2-C3-C5-C6 -61°; C3-C5-C6-C7 -158°; C2-C3-N9-O10 21°,4.8

19
N#C[C@](O)(CC1CC1)[N+](=O)[O-] conformer 1, 0.0 kJ/mol
N -2.292 -2.819 1.291
C -1.855 -1.827 0.888
C -1.293 -0.578 0.325
O -2.184 0.069 -0.493
C 0.015 -0.842 -0.407
C 0.633 0.418 -0.946
C 2.105 0.420 -1.239
C 1.572 1.225 -0.088
N -1.014 0.314 1.566
O -1.716 1.303 1.689
O -0.145 -0.057 2.323
H -2.722 0.653 0.060
H -0.229 -1.534 -1.214
H 0.693 -1.351 0.277
H 0.008 0.973 -1.629
H 2.442 0.946 -2.118
H 2.660 -0.476 -1.003
H 1.777 0.865 0.908
H 1.544 2.298 -0.189

19
N#C[C@](O)(CC1CC1)[N+](=O)[O-] conformer 2, 1.5 kJ/mol
N -0.660 0.639 2.735
C -0.592 -0.079 1.832
C -0.494 -1.015 0.686
O 0.500 -1.943 0.854
C -0.317 -0.296 -0.640
C 0.990 0.445 -0.693
C 1.058 1.851 -0.164
C 1.114 1.601 -1.644
N -1.865 -1.754 0.688
O -1.863 -2.876 1.164
O -2.821 -1.155 0.248
H 0.188 -2.606 1.485
H -1.152 0.389 -0.778
H -0.367 -1.062 -1.415
H 1.869 -0.168 -0.560
H 1.963 2.156 0.338
H 0.151 2.277 0.241
H 0.242 1.859 -2.228
H 2.057 1.737 -2.149

19
N#C[C@](O)(CC1CC1)[N+](=O)[O-] conformer 3, 4.0 kJ/mol
N -0.389 -3.791 -0.580
C -0.134 -2.665 -0.613
C 0.210 -1.223 -0.617
O 1.561 -1.014 -0.533
C -0.532 -0.478 0.485
C -0.398 1.015 0.381
C 0.821 1.699 0.929
C -0.493 1.831 1.641
N -0.287 -0.716 -2.000
O 0.576 -0.505 -2.835
O -1.483 -0.593 -2.145
H 1.930 -1.096 -1.423
H -0.102 -0.834 1.423
H -1.576 -0.783 0.458
H -0.849 1.456 -0.498
H 1.200 2.556 0.395
H 1.577 1.071 1.376
H -0.619 1.296 2.570
H -1.012 2.775 1.586

19
N#C[C@](O)(CC1CC1)[N+](=O)[O-] conformer 4, 4.7 kJ/mol
N 3.208 -0.086 0.020
C 2.162 0.382 -0.136
C 0.808 0.962 -0.304
O 0.388 1.640 0.810
C -0.209 -0.093 -0.708
C -0.328 -1.184 0.320
C -1.629 -1.928 0.423
C -1.212 -0.985 1.516
N 0.981 1.989 -1.465
O 1.089 3.155 -1.126
O 1.027 1.557 -2.596
H 0.856 2.485 0.836
H -1.163 0.425 -0.826
H 0.085 -0.496 -1.675
H 0.571 -1.767 0.472
H -1.586 -2.988 0.619
H -2.431 -1.619 -0.231
H -1.729 -0.042 1.595
H -0.890 -1.408 2.455